Reaction thermochemistry, computed (gas phase, 298.15 K, from a machine-learned potential, ±0.03 eV)

reaction,type,reaction enthalpy (eV),ΔG (eV),log10 K
CSCNC(=O)OCNC(C)=O + water (O) -> CC(=O)NCOC(=O)O + CSCN,hydrolysis of the C(=O)-N bond,0.497,0.392,-6.6
CSCNC(=O)OCNC(C)=O + hydrogen peroxide (OO) -> CC(=O)NCOC(=O)NCS(C)=O + water (O),oxidation of the sulfur atom with hydrogen peroxide,-2.250,-2.107,35.6
C=C(C)C=NC + methane (C) -> isobutene (C=C(C)C) + C=NC,exchange of groups with methane,0.474,0.408,-6.9
C=C(C)C=NC + hydrogen bromide (Br) -> CN=CC(C)(C)Br,addition of hydrogen bromide to the C=C bond,-0.653,-0.184,3.1